Computed bond lengths and angles of N#Cc1ccc([C@](N)(O)Cc2cccs2)cc1 (isolated molecules, atoms numbered as in the SMILES, hydrogens last):

{"bond": "N1#C2", "length_angstrom": 1.158}
{"bond": "C2-C3", "length_angstrom": 1.435}
{"bond": "C3:C4", "length_angstrom": 1.396}
{"bond": "C4:C5", "length_angstrom": 1.387}
{"bond": "C5:C6", "length_angstrom": 1.395}
{"bond": "C6-C7", "length_angstrom": 1.517}
{"bond": "C7-N8", "length_angstrom": 1.442}
{"bond": "C7-O9", "length_angstrom": 1.422}
{"bond": "C7-C10", "length_angstrom": 1.546}
{"bond": "C10-C11", "length_angstrom": 1.496}
{"bond": "C11:C12", "length_angstrom": 1.371}
{"bond": "C12:C13", "length_angstrom": 1.423}
{"bond": "C13:C14", "length_angstrom": 1.365}
{"bond": "C14:S15", "length_angstrom": 1.712}
{"bond": "C6:C16", "length_angstrom": 1.394}
{"bond": "C16:C17", "length_angstrom": 1.388}
{"bond": "C17:C3", "length_angstrom": 1.395}
{"bond": "S15:C11", "length_angstrom": 1.723}

{"angle": "N1-C2-C3", "value_degrees": 180.0}
{"angle": "C2-C3-C4", "value_degrees": 120.0}
{"angle": "C2-C3-C17", "value_degrees": 120.0}
{"angle": "C4-C3-C17", "value_degrees": 120.1}
{"angle": "C3-C4-C5", "value_degrees": 119.7}
{"angle": "C4-C5-C6", "value_degrees": 120.5}
{"angle": "C5-C6-C7", "value_degrees": 119.7}
{"angle": "C5-C6-C16", "value_degrees": 119.4}
{"angle": "C7-C6-C16", "value_degrees": 120.8}
{"angle": "C6-C7-N8", "value_degrees": 109.4}
{"angle": "C6-C7-O9", "value_degrees": 106.6}
{"angle": "C6-C7-C10", "value_degrees": 108.6}
{"angle": "N8-C7-O9", "value_degrees": 113.5}
{"angle": "N8-C7-C10", "value_degrees": 109.1}